Computed geometry (gas phase, Å, at the energy minimum)

19
C5H10O4
H 0.2784 1.6567 -1.9522
H -0.9117 -2.2703 1.5274
H -2.0191 1.8718 -1.1886
O 1.4839 0.9200 0.1938
C -1.4902 -1.7926 0.7393
C -0.1750 0.7934 -1.4619
H -1.1204 -2.1118 -0.2339
C 0.9019 0.0874 -0.6836
C -1.3185 1.2908 -0.5897
H 2.8390 1.0937 1.6738
H -2.5456 -2.0365 0.8531
H -0.5496 0.1115 -2.2210
H 2.0052 -0.4842 1.6239
O -2.1144 0.2442 -0.0725
H -0.9465 1.9109 0.2265
O 1.2308 -1.0624 -0.8314
O -1.2784 -0.4071 0.9306
H 3.2659 -0.1197 0.4337
C 2.4644 0.3042 1.0326

Structure: COOCCC(=O)OC

25
C7H16O2
C 1.2376 1.1397 1.6892
H -0.6435 2.3680 0.1154
H 2.9236 1.4730 -0.4333
H 1.9399 1.9684 1.7899
H 2.0878 0.4128 -1.5721
H 0.0269 1.9158 -1.4538
O -2.4845 -1.4824 -0.7976
C 2.2609 0.6101 -0.5131
H -0.1280 -0.5306 -1.0148
H 0.9445 2.9561 -0.3620
C 0.9434 0.8713 0.2138
O -2.0298 -1.5161 0.5861
H -2.6663 -3.5401 -0.7288
C 0.0620 -0.3753 0.0496
H 0.3354 1.4054 2.2403
H -1.1437 -0.2875 1.8512
H 2.7754 -0.2527 -0.0875
H -1.8772 0.5254 0.4592
H 0.6121 -1.2480 0.4126
C -2.1795 -2.7597 -1.3127
H -2.5769 -2.7555 -2.3259
C 0.2738 2.0970 -0.4066
H 1.6813 0.2629 2.1640
C -1.2730 -0.3288 0.7694
H -1.1023 -2.9292 -1.3325

Structure: COOCCC(C)(C)C

22
C5H10F3O3P
F 0.7543 -2.8975 -2.3523
O -1.1605 1.3463 -0.7260
H -3.2080 -0.0341 2.3538
H -0.5820 -1.6186 -0.5223
H 0.7879 -1.4221 0.5719
H 0.6208 -0.2811 -2.2781
C -2.7628 -0.0102 1.3654
O 0.7880 1.2639 0.9745
F 2.5170 -1.8573 -3.0268
O -1.3586 0.2104 1.5584
C 1.7208 -2.0516 -1.9708
H -3.1910 0.7923 0.7716
H 1.6606 2.9444 1.7008
C 1.1622 -0.7533 -1.4604
C 0.2505 -0.9646 -0.2578
H -2.9299 -0.9647 0.8683
H 0.2639 3.2452 0.6351
P -0.4618 0.5777 0.3034
C 0.6627 2.6196 1.4299
F 2.4470 -2.6842 -1.0384
H 0.0113 2.6582 2.3003
H 2.0076 -0.1186 -1.2005

Structure: COP(=O)(CCC(F)(F)F)OC

21
C5H11O4P
H -0.5431 -2.7878 1.1735
H -2.9126 -0.5194 -1.0945
H -2.1714 1.0968 -1.0815
H 2.6186 1.2729 -1.1894
O -1.0666 -0.4478 -0.2504
O 0.7625 -1.1747 1.2043
O -0.9334 0.5689 2.0965
H -2.8337 0.4064 0.4278
C 1.6593 0.7698 -1.0328
C 0.8371 1.0581 -2.2583
H 1.2124 0.6061 -3.1926
C 0.1858 -2.3259 1.8363
P -0.1712 0.0766 0.9512
O -0.1496 1.7535 -2.2724
H 1.7539 1.4032 1.0405
H -0.2898 -2.0389 2.7712
H 1.0015 -3.0142 2.0265
C 1.0089 1.2351 0.2637
C -2.3312 0.1858 -0.5101
H 0.4767 2.1736 0.1072
H 1.8862 -0.2981 -1.0167

Structure: COP(=O)(CCC=O)OC

21
C4H12NO3P
H -1.3318 1.8097 1.9516
H 3.1079 -1.3601 1.5697
H -1.5179 -2.0712 -1.6108
O -0.4476 -0.2941 -1.7006
H -2.9084 2.0376 1.1665
H -2.4481 -0.6425 -2.1287
H -2.4173 0.4191 1.7378
H 2.2991 -0.8507 -0.6835
O -0.5908 -1.1413 0.7329
C 2.3401 -0.1251 0.1377
C 1.1714 0.8499 0.0038
H 1.2854 1.4954 -0.8672
N 2.3247 -0.7302 1.4646
O -1.5287 1.1198 -0.0026
P -0.4001 0.0121 -0.1533
C -2.0772 1.3540 1.3010
H 1.4775 -1.2771 1.5732
H 3.2697 0.4325 0.0277
H -1.2490 -1.3648 -3.2253
H 1.1296 1.4784 0.8951
C -1.4883 -1.1514 -2.1898

Structure: COP(=O)(CCN)OC

26
C9H13BO3
H -2.8508 -3.9451 -0.3603
O 1.5268 2.5205 -1.9526
C -2.0626 -1.3943 1.6692
H -2.7627 -0.5922 1.4111
H -0.5603 -1.5666 -0.5374
H -0.6726 2.9183 -0.7894
B -2.0243 -2.3991 0.4512
H 1.6652 -1.1163 0.8054
O -1.1584 -2.3164 -0.6012
H 2.9791 2.9691 -3.2613
H -0.8763 -0.1631 2.9853
C 2.7755 2.1938 -2.5307
C 1.7205 0.5463 -0.5431
H -1.6907 1.5246 0.9769
H 2.7374 1.2239 -3.0294
O -2.9326 -3.4171 0.4373
C 1.1389 -0.2348 0.4609
C -0.1750 2.0285 -0.4317
H 3.5674 2.1845 -1.7797
H -0.0197 -1.5579 2.3690
C 1.0599 1.6836 -0.9896
C -0.7222 -0.7702 2.0905
C -0.7349 1.2405 0.5556
H -2.5131 -1.9041 2.5223
C -0.0894 0.0878 1.0245
H 2.6751 0.2556 -0.9528

Structure: COc1ccc(CCB(O)O)cc1